Bond lengths and angles (computed, isolated molecules, atoms numbered as in the SMILES, hydrogens last)

O=S(=O)(c1ccccn1)[C@@H]1CCCc2ccccc21

bond	length (Å)
O1=S2	1.434
S2=O3	1.437
S2-C4	1.787
C4:C5	1.386
C5:C6	1.390
C6:C7	1.387
C7:C8	1.392
C8:N9	1.333
S2-C10	1.810
C10-C11	1.528
C11-C12	1.524
C12-C13	1.523
C13-C14	1.510
C14:C15	1.396
C15:C16	1.387
C16:C17	1.391
C17:C18	1.387
C18:C19	1.398
N9:C4	1.330
C19-C10	1.505
C19:C14	1.399

angle	value (degrees)
O1-S2-O3	119.8
O1-S2-C4	107.9
O1-S2-C10	107.6
O3-S2-C4	106.4
O3-S2-C10	110.5
C4-S2-C10	103.4
S2-C4-C5	119.0
S2-C4-N9	115.6
C5-C4-N9	125.4
C4-C5-C6	117.2
C5-C6-C7	118.8
C6-C7-C8	118.9
C7-C8-N9	123.2
C8-N9-C4	116.6

c1cnc(CN[C@@H]2CC[C@@H]3CCCCCC[C@@H]3C2)cn1

bond	length (Å)
C1:C2	1.391
C2:N3	1.331
N3:C4	1.337
C4-C5	1.511
C5-N6	1.455
N6-C7	1.462
C7-C8	1.519
C8-C9	1.522
C9-C10	1.532
C10-C11	1.541
C11-C12	1.529
C12-C13	1.531
C13-C14	1.536
C14-C15	1.536
C15-C16	1.527
C16-C17	1.527
C17-C18	1.532
C4:C19	1.394
C19:N20	1.334
N20:C1	1.332
C18-C7	1.522
C17-C10	1.539

angle	value (degrees)
C2-C1-N20	121.9
C1-C2-N3	122.2
C2-N3-C4	116.5
N3-C4-C5	116.6
N3-C4-C19	120.8
C5-C4-C19	122.6
C4-C5-N6	114.0
C5-N6-C7	114.4
N6-C7-C8	109.2
N6-C7-C18	110.8
C8-C7-C18	109.6
C7-C8-C9	110.3
C8-C9-C10	112.5
C9-C10-C11	111.8

c1cnc(CN[C@@H]2CC[C@@H]3CCCCCC[C@H]3C2)cn1

bond	length (Å)
C1:C2	1.386
C2:N3	1.337
N3:C4	1.332
C4-C5	1.509
C5-N6	1.458
N6-C7	1.467
C7-C8	1.525
C8-C9	1.526
C9-C10	1.530
C10-C11	1.536
C11-C12	1.530
C12-C13	1.531
C13-C14	1.536
C14-C15	1.534
C15-C16	1.526
C16-C17	1.527
C17-C18	1.527
C4:C19	1.399
C19:N20	1.330
N20:C1	1.337
C18-C7	1.527
C17-C10	1.535

angle	value (degrees)
C2-C1-N20	121.9
C1-C2-N3	122.2
C2-N3-C4	116.4
N3-C4-C5	117.8
N3-C4-C19	121.1
C5-C4-C19	121.1
C4-C5-N6	112.8
C5-N6-C7	114.1
N6-C7-C8	109.2
N6-C7-C18	111.2
C8-C7-C18	109.9
C7-C8-C9	112.9
C8-C9-C10	111.8
C9-C10-C11	111.4